# Computed deprotonation enthalpies of CC(=O)c1cccc(C(=O)OCC(N)=O)c1 (isolated molecules, 298.15 K, ±0.6 kcal/mol)

| ion formed | atom | deprotonation enthalpy (kcal/mol) |
| --- | --- | --- |
| CC(=O)c1cccc(C(=O)OCC([NH-])=O)c1 | N | 349.0 |
| [CH2-]C(=O)c1cccc(C(=O)OCC(N)=O)c1 | C | 351.8 |
| CC(=O)c1cccc(C(=O)O[CH-]C(N)=O)c1 | C | 364.7 |